## Electron affinities of radicals, computed (gas phase, 298.15 K, from a machine-learned potential, ±3 kJ/mol)

| radical | anion | electron affinity (kJ/mol) |
| --- | --- | --- |
| [CH2]C(=O)CC(=O)c1cccc(C(C)C)c1 | [CH2-]C(=O)CC(=O)c1cccc(C(C)C)c1 | 227.7 |
| CC(=O)[CH]C(=O)c1cccc(C(C)C)c1 | CC(=O)[CH-]C(=O)c1cccc(C(C)C)c1 | 285.2 |
| [CH2]C(=O)OC1CC1C=CC#N | [CH2-]C(=O)OC1CC1C=CC#N | 218.2 |